Tautomeric equilibria (computed, gas phase, 298.15 K, machine-learned potential, ±0.4 kcal/mol)

tautomer A: tautomer B | ΔH (A to B) (kcal/mol) | ΔG (A to B) (kcal/mol) | B at equilibrium (%)
CCC=C(O)NCC=O: CCCC(=O)NCC=O | -25.9 | -25.8 | >99
CCC=C(O)NC=CO: CCCC(=O)NCC=O | -31.6 | -32.0 | >99
CCCC(O)=NCC=O: CCCC(=O)NCC=O | -15.1 | -14.8 | >99
CCCC(=O)NC=CO: CCCC(=O)NCC=O | -3.9 | -5.0 | >99
CCCC(O)=NCCO: CCCC(=O)NCCO | -14.2 | -13.9 | >99
CCC=C(O)NCCO: CCCC(=O)NCCO | -26.6 | -26.1 | >99
CCC=C(O)NCN: CCCC(=O)NCN | -24.5 | -25.0 | >99
CCCC(O)=NCN: CCCC(=O)NCN | -12.4 | -13.0 | >99
CCC=C(O)NCN(C)C: CCCC(=O)NCN(C)C | -25.5 | -26.0 | >99
CCCC(O)=NCN(C)C: CCCC(=O)NCN(C)C | -9.9 | -10.5 | >99
CCCC(O)=NCO: CCCC(=O)NCO | -14.3 | -14.3 | >99
CCC=C(O)NCO: CCCC(=O)NCO | -26.2 | -26.1 | >99
CCC=C(O)NCS(C)(=O)=O: CCCC(=O)NCS(C)(=O)=O | -25.4 | -25.7 | >99
CCCC(O)=NCS(C)(=O)=O: CCCC(=O)NCS(C)(=O)=O | -11.9 | -12.5 | >99
CCCC(O)=NC=[N+]([O-])O: CCCC(=O)NC[N+](=O)[O-] | -18.2 | -19.0 | >99
CCCC(=O)NC=[N+]([O-])O: CCCC(=O)NC[N+](=O)[O-] | -10.1 | -9.9 | >99
CCCC(O)=NC[N+](=O)[O-]: CCCC(=O)NC[N+](=O)[O-] | -14.0 | -14.6 | >99
CCC=C(O)NC[N+](=O)[O-]: CCCC(=O)NC[N+](=O)[O-] | -23.5 | -23.4 | >99
CCCC(O)=NCc1ccc(C(F)(F)F)cc1: CCCC(=O)NCc1ccc(C(F)(F)F)cc1 | -15.2 | -15.3 | >99
CCC=C(O)NCc1ccc(C(F)(F)F)cc1: CCCC(=O)NCc1ccc(C(F)(F)F)cc1 | -25.3 | -25.1 | >99